## Bond dissociation enthalpies of C=CC(=C)P(C)C (calculated, isolated molecules, 298.15 K, ±1.8 kJ/mol)

bond: radicals formed; bond dissociation enthalpy (kJ/mol)
C-P: C=CC(=C)[P]C + [CH3]; 297
C-P: C=[C]C=C + C[P]C; 307
C-H: [CH2]P(C)C(=C)C=C + [H]; 408
C-H: C=[C]C(=C)P(C)C + [H]; 415
C-C: [CH]=C + C=[C]P(C)C; 441
C-H: [CH]=C(C=C)P(C)C + [H]; 457
C-H: [CH]=CC(=C)P(C)C + [H]; 464